**Calculated geometry (isolated molecules, Å, at the energy minimum)**

22
C9H10O3
C -0.8558 -1.3628 -0.3090
O -2.3321 -2.5363 -2.4920
H -2.9119 -1.7734 -2.4392
C 0.3112 -0.0659 -1.9649
H 0.5703 0.1186 -2.9995
H 1.4373 1.6109 -1.2087
C -0.3779 -0.5240 0.6883
H 0.6598 1.6671 4.5728
C -0.5142 -1.1421 -1.6431
H -0.9347 -1.5734 -3.6932
C 0.9925 1.4755 1.3851
C 0.4540 0.5463 0.3587
C 1.0697 2.0436 3.6429
O 1.7186 2.4089 1.1449
H 0.7333 3.0601 3.4573
H -0.3946 -2.9634 -2.7578
O 0.5802 1.1656 2.6246
H -0.6430 -0.6949 1.7205
C -1.0149 -2.0683 -2.7215
C 0.7982 0.7725 -0.9717
H -1.5020 -2.1927 -0.0605
H 2.1561 2.0283 3.6658

Structure: COC(=O)c1ccc(CO)cc1

27
C8H15NO2S
H 2.5533 0.8943 1.9288
H -3.0129 -2.7319 0.3350
H 3.1195 0.3747 0.3297
H 0.5767 3.6327 0.1193
H -3.9909 -1.8657 1.5553
C 1.4041 3.2262 0.6962
H -3.6229 -1.0725 0.0019
C 0.4691 -0.2538 0.1951
N 1.6645 1.8639 0.2715
H -1.4548 -0.3968 -0.7552
H -0.3027 1.6309 -0.3102
C -0.8085 -0.9530 -0.0675
H -0.2582 -3.5655 -1.9814
H 1.1457 3.2846 1.7591
H 1.2725 -0.8522 0.6012
H 2.2865 3.8372 0.5158
S -1.7834 -1.0507 1.5016
C 2.7945 1.2337 0.9138
H -0.0518 -0.5304 -2.5234
C -0.3031 -2.5053 -1.7793
O -2.1157 0.3601 1.8207
C -0.0472 -1.5910 -2.7135
C -3.2564 -1.7618 0.7610
C 0.5610 1.0796 0.0432
H 3.6145 1.9457 0.9661
O -0.6532 -2.2972 -0.4801
H 0.1998 -1.9358 -3.7046

Structure: C=CO[C@H](/C=C/N(C)C)[S@](C)=O

27
C8H15NO2S
H -0.0901 -2.4847 1.8887
N -1.4351 -1.1714 0.9159
H -1.6741 -2.2603 2.6620
H -0.4615 -0.9783 2.7479
H -0.1300 3.9919 1.0930
C -2.3406 -2.0359 0.1857
C 1.0857 0.4488 -2.6516
H -3.1618 -2.3339 0.8348
C -0.5939 -0.3950 0.1513
O 2.0956 2.2519 1.8615
H -1.8427 -2.9398 -0.1850
H 2.4456 0.6268 -0.5124
H -0.5997 2.2683 1.1904
H -1.0253 -0.0721 -0.7884
C -0.0888 3.0247 0.5987
H -2.7503 -1.4952 -0.6647
C 0.6500 -0.0019 0.4728
H -0.5026 3.0908 -0.4054
C 1.6939 -0.7343 -2.6132
S 1.6452 2.5912 0.4888
C -0.8806 -1.7573 2.1141
H 1.8404 -1.2631 -3.5411
H 1.1336 -0.3012 1.3908
H 0.7179 0.8846 -3.5689
O 0.8228 1.2814 -1.6037
H 2.0330 -1.1932 -1.6981
C 1.4133 0.9570 -0.3637

Structure: C=CO[C@H](/C=C/N(C)C)[S@@](C)=O

22
C8H11NO2
C -2.4588 -0.5086 1.8467
H -0.4724 0.0688 2.5742
C 0.1818 -1.2132 -1.5291
C 3.0127 0.8117 0.5963
H 3.2769 1.0440 -0.4326
H -0.5971 -1.6110 -0.8747
H -2.8567 -0.6804 2.8378
O -1.4399 -1.4293 1.4398
C -0.6507 0.7193 0.4752
H 3.5552 1.4470 1.2880
C -1.0768 -0.0671 1.6846
H -1.3867 0.8329 -4.2280
H -3.1802 -0.2627 1.0774
H 3.2272 -0.2379 0.7827
O 1.6326 1.0884 0.8308
C -0.9458 0.2489 -3.4590
N 1.1791 -0.4495 -0.7791
H -0.6875 1.7833 0.7088
H -1.3321 0.5217 -0.3494
C -0.4356 -0.4216 -2.5969
C 0.7627 0.3790 0.0836
H 0.6921 -2.0635 -1.9770

Structure: C#CC/N=C(\C[C@H]1CO1)OC